## Conformers (computed, gas phase, atoms numbered as in the SMILES, hydrogens last, machine-learned potential, ±0.4 kJ/mol)

### C/C=C\C=C\C#N

conformer: shape, ΔE (kJ/mol)
1: C2-C3-C4-C5 -180°, 0.0
2: C2-C3-C4-C5 36°, 13.9

14
C/C=C\C=C\C#N conformer 1, 0.0 kJ/mol
C -1.104 -0.298 1.974
C -1.568 0.116 0.616
C -0.818 0.259 -0.490
C 0.608 0.035 -0.573
C 1.302 0.201 -1.714
C 2.708 -0.023 -1.781
N 3.852 -0.201 -1.850
H -1.633 -1.196 2.295
H -1.333 0.481 2.702
H -0.038 -0.500 2.018
H -2.628 0.320 0.523
H -1.306 0.570 -1.406
H 1.144 -0.278 0.313
H 0.814 0.513 -2.627

14
C/C=C\C=C\C#N conformer 2, 13.9 kJ/mol
C 0.650 -1.150 -1.338
C 1.124 -1.186 0.079
C 0.823 -0.323 1.062
C -0.065 0.831 0.980
C -1.198 0.896 0.260
C -2.007 2.072 0.246
N -2.676 3.019 0.224
H -0.176 -1.848 -1.491
H 1.450 -1.455 -2.009
H 0.310 -0.159 -1.629
H 1.811 -1.986 0.330
H 1.314 -0.459 2.017
H 0.201 1.692 1.582
H -1.560 0.055 -0.313

### C/C=C\C=C/CC#N

1: C2-C3-C4-C5 179°; C4-C5-C6-C7 124°, 0.0
2: C2-C3-C4-C5 179°; C4-C5-C6-C7 118°, 0.1
3: C2-C3-C4-C5 -57°; C4-C5-C6-C7 119°, 4.6
4: C2-C3-C4-C5 -55°; C4-C5-C6-C7 -134°, 5.6

17
C/C=C\C=C/CC#N conformer 1, 0.0 kJ/mol
C 2.472 -1.187 -1.235
C 1.646 0.056 -1.317
C 0.569 0.370 -0.579
C -0.016 -0.466 0.456
C -1.075 -0.162 1.222
C -1.853 1.125 1.179
C -3.277 0.882 0.932
N -4.399 0.678 0.744
H 2.463 -1.711 -2.191
H 2.128 -1.876 -0.469
H 3.511 -0.936 -1.021
H 1.962 0.778 -2.061
H 0.098 1.323 -0.781
H 0.441 -1.431 0.626
H -1.417 -0.887 1.948
H -1.484 1.800 0.412
H -1.770 1.646 2.135

17
C/C=C\C=C/CC#N conformer 2, 0.1 kJ/mol
C 2.492 1.483 0.760
C 2.076 0.276 -0.018
C 0.824 -0.146 -0.261
C -0.390 0.501 0.210
C -1.648 0.108 -0.040
C -2.051 -1.069 -0.886
C -2.774 -2.073 -0.098
N -3.347 -2.852 0.534
H 3.109 1.191 1.611
H 3.101 2.140 0.139
H 1.650 2.058 1.134
H 2.885 -0.319 -0.425
H 0.716 -1.050 -0.845
H -0.272 1.379 0.829
H -2.465 0.668 0.394
H -2.713 -0.744 -1.690
H -1.194 -1.551 -1.349

17
C/C=C\C=C/CC#N conformer 3, 4.6 kJ/mol
C -1.612 -0.457 0.755
C -1.320 -1.104 -0.560
C -0.109 -1.358 -1.072
C 1.188 -1.035 -0.459
C 1.616 0.171 -0.072
C 0.850 1.453 -0.245
C 0.561 2.098 1.039
N 0.348 2.596 2.060
H -2.059 0.530 0.621
H -2.334 -1.053 1.313
H -0.718 -0.343 1.363
H -2.179 -1.425 -1.138
H -0.060 -1.904 -2.008
H 1.881 -1.862 -0.354
H 2.602 0.263 0.365
H 1.435 2.157 -0.840
H -0.089 1.275 -0.767

17
C/C=C\C=C/CC#N conformer 4, 5.6 kJ/mol
C -1.854 0.509 0.636
C -1.711 -0.723 -0.198
C -0.642 -1.528 -0.251
C 0.628 -1.342 0.462
C 1.411 -0.258 0.426
C 1.127 0.974 -0.388
C 2.321 1.420 -1.109
N 3.275 1.762 -1.665
H -2.807 0.497 1.163
H -1.846 1.411 0.019
H -1.055 0.590 1.371
H -2.576 -1.006 -0.786
H -0.720 -2.435 -0.840
H 0.984 -2.192 1.033
H 2.336 -0.257 0.986
H 0.333 0.779 -1.108
H 0.795 1.798 0.247

### C/C=C/C=C/CCl

1: C2-C3-C4-C5 -179°; C4-C5-C6-Cl7 117°, 0.0
2: C2-C3-C4-C5 -180°; C4-C5-C6-Cl7 0°, 3.7
3: C2-C3-C4-C5 34°; C4-C5-C6-Cl7 115°, 12.5
4: C2-C3-C4-C5 34°; C4-C5-C6-Cl7 -117°, 12.6
5: C2-C3-C4-C5 -36°; C4-C5-C6-Cl7 -1°, 16.4

16
C/C=C/C=C/CCl conformer 1, 0.0 kJ/mol
C 0.781 -2.839 -1.232
C 0.477 -1.380 -1.153
C 0.185 -0.726 -0.022
C -0.114 0.693 0.026
C -0.390 1.363 1.153
C -0.676 2.819 1.177
Cl -2.349 3.134 1.764
H 1.777 -3.009 -1.641
H 0.075 -3.349 -1.889
H 0.730 -3.303 -0.249
H 0.495 -0.820 -2.084
H 0.161 -1.268 0.918
H -0.108 1.228 -0.919
H -0.415 0.843 2.103
H -0.604 3.258 0.187
H -0.026 3.355 1.862

16
C/C=C/C=C/CCl conformer 2, 3.7 kJ/mol
C 2.086 -1.406 -1.953
C 0.913 -1.217 -1.049
C 0.596 -0.064 -0.447
C -0.553 0.092 0.428
C -0.867 1.245 1.027
C -2.024 1.498 1.936
Cl -3.053 0.072 2.221
H 1.767 -1.723 -2.947
H 2.753 -2.180 -1.571
H 2.655 -0.483 -2.054
H 0.278 -2.081 -0.875
H 1.220 0.810 -0.611
H -1.175 -0.779 0.591
H -0.242 2.118 0.862
H -2.674 2.268 1.528
H -1.681 1.829 2.914

16
C/C=C/C=C/CCl conformer 3, 12.5 kJ/mol
C 2.932 0.445 0.596
C 1.509 0.345 0.155
C 0.475 0.157 0.983
C -0.920 0.043 0.555
C -1.328 -0.516 -0.589
C -2.757 -0.577 -0.988
Cl -3.047 0.410 -2.466
H 3.361 1.407 0.316
H 3.541 -0.326 0.122
H 3.018 0.331 1.676
H 1.313 0.450 -0.907
H 0.663 0.110 2.051
H -1.672 0.436 1.233
H -0.610 -0.953 -1.272
H -3.406 -0.179 -0.215
H -3.071 -1.584 -1.249

16
C/C=C/C=C/CCl conformer 4, 12.6 kJ/mol
C 0.558 2.034 2.188
C 0.495 0.958 1.154
C -0.145 1.074 -0.015
C -0.229 0.021 -1.028
C -0.286 -1.291 -0.772
C -0.314 -2.313 -1.847
Cl -1.850 -3.250 -1.805
H 0.128 1.693 3.131
H 0.016 2.921 1.866
H 1.591 2.316 2.395
H 1.020 0.034 1.371
H -0.621 2.019 -0.257
H -0.261 0.344 -2.064
H -0.328 -1.650 0.249
H 0.476 -3.050 -1.734
H -0.250 -1.860 -2.832

### C/C=C\C=C/CCl

1: C2-C3-C4-C5 178°; C4-C5-C6-Cl7 113°, 0.0
2: C2-C3-C4-C5 -58°; C4-C5-C6-Cl7 122°, 6.8
3: C2-C3-C4-C5 54°; C4-C5-C6-Cl7 128°, 6.8

16
C/C=C\C=C/CCl conformer 1, 0.0 kJ/mol
C -1.278 2.217 -1.025
C -1.102 0.762 -1.314
C -0.390 -0.131 -0.606
C 0.374 0.159 0.595
C 1.052 -0.731 1.338
C 1.131 -2.193 1.082
Cl 2.809 -2.659 0.622
H -0.947 2.814 -1.876
H -0.730 2.547 -0.148
H -2.333 2.446 -0.871
H -1.614 0.395 -2.196
H -0.377 -1.150 -0.971
H 0.405 1.191 0.921
H 1.605 -0.378 2.199
H 0.906 -2.767 1.976
H 0.489 -2.522 0.274

16
C/C=C\C=C/CCl conformer 2, 6.8 kJ/mol
C 0.894 0.059 -1.622
C -0.305 0.917 -1.383
C -0.771 1.322 -0.195
C -0.207 1.008 1.127
C -0.010 -0.203 1.662
C -0.382 -1.493 1.023
Cl 1.055 -2.561 0.847
H 1.461 -0.111 -0.710
H 1.548 0.525 -2.359
H 0.609 -0.915 -2.024
H -0.831 1.265 -2.265
H -1.615 2.003 -0.189
H 0.027 1.865 1.750
H 0.407 -0.274 2.659
H -0.803 -1.356 0.033
H -1.078 -2.052 1.643

16
C/C=C\C=C/CCl conformer 3, 6.8 kJ/mol
C 1.501 1.083 -0.195
C 0.128 1.594 -0.499
C -0.932 0.860 -0.862
C -0.983 -0.601 -1.000
C -0.636 -1.503 -0.074
C -0.165 -1.173 1.298
Cl -1.125 -2.082 2.513
H 2.246 1.671 -0.731
H 1.611 0.040 -0.481
H 1.731 1.173 0.868
H -0.003 2.669 -0.455
H -1.841 1.386 -1.133
H -1.382 -0.975 -1.936
H -0.733 -2.557 -0.300
H 0.870 -1.464 1.462
H -0.286 -0.119 1.524

### C/C=C\C=C\CCl

1: C2-C3-C4-C5 -179°; C4-C5-C6-Cl7 118°, 0.0
2: C2-C3-C4-C5 180°; C4-C5-C6-Cl7 0°, 2.9
3: C2-C3-C4-C5 41°; C4-C5-C6-Cl7 116°, 11.6
4: C2-C3-C4-C5 38°; C4-C5-C6-Cl7 -117°, 12.5
5: C2-C3-C4-C5 41°; C4-C5-C6-Cl7 2°, 16.1

16
C/C=C\C=C\CCl conformer 1, 0.0 kJ/mol
C 1.820 1.898 -0.566
C 0.346 2.067 -0.381
C -0.551 1.105 -0.115
C -0.264 -0.308 0.056
C -1.214 -1.223 0.299
C -0.922 -2.668 0.458
Cl -1.379 -3.234 2.105
H 2.366 2.491 0.169
H 2.142 0.865 -0.472
H 2.122 2.259 -1.550
H -0.026 3.080 -0.476
H -1.591 1.391 -0.012
H 0.765 -0.639 -0.018
H -2.251 -0.920 0.392
H 0.136 -2.881 0.336
H -1.499 -3.283 -0.227

16
C/C=C\C=C\CCl conformer 2, 2.9 kJ/mol
C -0.726 1.906 1.721
C -1.598 0.859 1.105
C -1.222 -0.095 0.239
C 0.121 -0.300 -0.276
C 0.419 -1.281 -1.135
C 1.757 -1.581 -1.724
Cl 3.052 -0.480 -1.192
H -0.751 1.831 2.808
H 0.310 1.832 1.402
H -1.088 2.902 1.464
H -2.641 0.884 1.395
H -1.979 -0.784 -0.119
H 0.911 0.364 0.046
H -0.366 -1.955 -1.466
H 1.724 -1.514 -2.810
H 2.079 -2.585 -1.457

16
C/C=C\C=C\CCl conformer 3, 11.6 kJ/mol
C -0.917 -1.578 -1.149
C -1.015 -1.726 0.336
C -0.405 -0.975 1.265
C 0.463 0.180 1.028
C 0.255 1.138 0.117
C 1.180 2.285 -0.066
Cl 1.928 2.233 -1.704
H -1.811 -1.100 -1.556
H -0.057 -0.979 -1.441
H -0.839 -2.557 -1.620
H -1.626 -2.546 0.695
H -0.530 -1.262 2.302
H 1.329 0.273 1.677
H -0.618 1.110 -0.523
H 1.995 2.263 0.651
H 0.669 3.242 -0.013

16
C/C=C\C=C\CCl conformer 4, 12.5 kJ/mol
C -0.190 0.272 2.187
C 0.382 -1.029 1.721
C 0.431 -1.489 0.462
C -0.027 -0.811 -0.751
C 0.094 0.495 -1.018
C -0.404 1.100 -2.279
Cl 0.956 1.781 -3.240
H 0.599 1.001 2.379
H -0.868 0.700 1.453
H -0.729 0.132 3.123
H 0.780 -1.678 2.493
H 0.825 -2.488 0.312
H -0.469 -1.446 -1.513
H 0.594 1.159 -0.324
H -0.898 0.366 -2.908
H -1.075 1.935 -2.098

### C/C=C/C=C/Cc1ccccc1

1: C2-C3-C4-C5 -180°; C4-C5-C6-C7 0°; C5-C6-C7-C8 -89°, 0.0
2: C2-C3-C4-C5 -179°; C4-C5-C6-C7 -118°; C5-C6-C7-C8 -127°, 0.2
3: C2-C3-C4-C5 -179°; C4-C5-C6-C7 120°; C5-C6-C7-C8 -74°, 0.8
4: C2-C3-C4-C5 178°; C4-C5-C6-C7 -123°; C5-C6-C7-C8 -89°, 1.5
5: C2-C3-C4-C5 -34°; C4-C5-C6-C7 119°; C5-C6-C7-C8 124°, 13.0